**Computed isomers (isolated molecules, 298.15 K)**

**C17H25NO2S (±0.9 kcal/mol)**

isomer: ΔH relative to the lowest isomer listed (kcal/mol)
O=S(=O)(Nc1ccccc1)[C@@H]1CC[C@H]2CCCCC[C@H]2C1: 0.0
O=S(=O)(Nc1ccccc1)[C@@H]1CCC[C@@H]2CCCCC[C@@H]21: 1.2
C#CC1(O[C@@H]2C[C@H]3CCCN[C@@]34CCS[C@H]4O2)CCCC1: 49.3

**C14H25N3OS2 (±0.3 kcal/mol)**

C1CN[C@@H]2SOC[C@@H]2[C@@H](SC[C@]23CCN[C@H]2NCC3)C1: 0.0
C1CN[C@@H]2SOC[C@@H]2[C@H](SC[C@]23CCN[C@H]2NCC3)C1: 1.7
C1CN[C@@H]2SOC[C@H]2[C@@H](SC[C@]23CCN[C@H]2NCC3)C1: 3.6
C1CN[C@@H]2SOC[C@@H]2[C@@H](SC[C@]23CCN[C@@H]2NCC3)C1: 15.7

**C11H6N2O (±0.6 kcal/mol)**

N#Cc1ccc2ccc(C=O)nc2c1: 0.0
N#Cc1ccc2ccc(C=O)cc2n1: 2.0

**C8H8FNO (±0.2 kcal/mol)**

CO[C@@H]1c2cccnc2[C@H]1F: 0.0
CO[C@@H]1c2cccnc2[C@@H]1F: 1.9